# Molecules in contact (calculated, isolated molecules, best geometry found, against the relaxed molecules far apart, ±0.004 eV)

pair: interaction energy (eV) | closest contact
C=C/C=C/C=C with methanol (CO): -0.160 | C···H 2.51 Å
C=CC(O)O with phenol (Oc1ccccc1): -0.414 | O···H 1.91 Å
C=C(C)[C@@H]1C=N1 with methanethiol (CS): -0.204 | C···H 2.62 Å
toluene (Cc1ccccc1) with neopentane (CC(C)(C)C): -0.147 | H···H 2.46 Å
N[C@@H](O)CO with 2-pyridone (O=c1cccc[nH]1): -0.593 | H···O 1.80 Å
guanidinium (NC(N)=[NH2+]) with acetamide (CC(N)=O): -1.200 | H···O 1.85 Å
[SiH3][C@@H]1C=N1 with dimethyl ether (COC): -0.182 | H···O 2.54 Å
CC[C@@H](F)Cl with benzene (c1ccccc1): -0.188 | H···C 2.70 Å